**Conformers (calculated, isolated molecules, atoms numbered as in the SMILES, hydrogens last, ±0.4 kJ/mol)**

CC(=O)C[C@H]1C[C@H]1C[C@H](O)NC(C)=O

conformer,shape,relative energy (kJ/mol)
1,C1-C2-C4-C5 -171°; C2-C4-C5-C6 91°; C6-C7-C8-C9 170°; C7-C8-C9-O10 69°; C8-C9-O10-H27 175°; hydrogen bond O10-H···O14 2.22 Å,0.00
2,C1-C2-C4-C5 -157°; C2-C4-C5-C6 -153°; C6-C7-C8-C9 -169°; C7-C8-C9-O10 -54°; C8-C9-O10-H27 -20°; hydrogen bond O10-H···O3 1.85 Å,1.03
3,C1-C2-C4-C5 -68°; C2-C4-C5-C6 -138°; C6-C7-C8-C9 3°; C7-C8-C9-O10 -156°; C8-C9-O10-H27 177°; hydrogen bond O10-H···O14 2.18 Å; hydrogen bond N11-H···O3 1.99 Å,1.72
4,C1-C2-C4-C5 -88°; C2-C4-C5-C6 87°; C6-C7-C8-C9 152°; C7-C8-C9-O10 -173°; C8-C9-O10-H27 175°; hydrogen bond O10-H···O14 2.19 Å,2.76
5,C1-C2-C4-C5 -171°; C2-C4-C5-C6 92°; C6-C7-C8-C9 -87°; C7-C8-C9-O10 -173°; C8-C9-O10-H27 -67°; hydrogen bond O10-H···O14 2.09 Å,4.72

CC(=O)C[C@H]1C[C@H]1C[C@@H](O)NC(C)=O

conformer,shape,relative energy (kJ/mol)
1,C1-C2-C4-C5 -48°; C2-C4-C5-C6 -143°; C6-C7-C8-C9 -95°; C7-C8-C9-O10 -63°; C8-C9-O10-H27 -176°; hydrogen bond O10-H···O14 2.17 Å,0.00
2,C1-C2-C4-C5 -83°; C2-C4-C5-C6 88°; C6-C7-C8-C9 172°; C7-C8-C9-O10 -178°; C8-C9-O10-H27 -178°; hydrogen bond O10-H···O14 2.12 Å,4.35
3,C1-C2-C4-C5 -52°; C2-C4-C5-C6 -145°; C6-C7-C8-C9 -82°; C7-C8-C9-O10 172°; C8-C9-O10-H27 -175°; hydrogen bond O10-H···O14 2.25 Å,6.05
4,C1-C2-C4-C5 -86°; C2-C4-C5-C6 84°; C6-C7-C8-C9 167°; C7-C8-C9-O10 170°; C8-C9-O10-H27 68°; hydrogen bond O10-H···O14 2.06 Å,6.48
5,C1-C2-C4-C5 -174°; C2-C4-C5-C6 91°; C6-C7-C8-C9 -79°; C7-C8-C9-O10 174°; C8-C9-O10-H27 68°; hydrogen bond O10-H···O14 2.06 Å,8.56